Computed conformers of N#Cc1ccc(/C=C/[C@@H]2C[C@@H]2CCl)cc1 (isolated molecules, atoms numbered as in the SMILES, hydrogens last, ±0.4 kJ/mol):

conformer: shape | relative energy (kJ/mol)
1: C5-C6-C7-C8 158°; C7-C8-C9-C10 -20°; C10-C11-C12-Cl13 -150° | 0.00
2: C5-C6-C7-C8 179°; C7-C8-C9-C10 -15°; C10-C11-C12-Cl13 81° | 4.95
3: C5-C6-C7-C8 -5°; C7-C8-C9-C10 -151°; C10-C11-C12-Cl13 -8° | 7.82
4: C5-C6-C7-C8 158°; C7-C8-C9-C10 -38°; C10-C11-C12-Cl13 -21° | 17.85